Enthalpies of isomers, computed (isolated molecules, 298.15 K, ±1 kJ/mol):

**C9H16BFO4**

isomer: relative enthalpy (kJ/mol)
CO[C@H]1O[C@H](F)[C@@H]2CC[C@@H](B(O)O)C[C@@H]12: 0.0
CO[C@H]1O[C@H](F)[C@H]2CC[C@H](B(O)O)C[C@@H]12: 1.9
CO[C@H]1O[C@H](F)[C@H]2CC[C@H](B(O)O)C[C@H]12: 12.6
CO[C@H]1O[C@H](F)[C@H]2CC[C@@H](B(O)O)C[C@H]12: 13.0

**C12H10F3NO**

N#C[C@H](C[C@H]1CO1)c1ccc(C(F)(F)F)cc1: 0.0
N#C[C@H](C[C@@H]1CO1)c1ccc(C(F)(F)F)cc1: 0.6

**C7H8F2**

C#CC[C@H]1C[C@@H]1C(F)F: 0.0
C#CC[C@H]1C[C@H]1C(F)F: 8.8